Reaction enthalpies from bond strengths (computed, gas phase, 298.15 K, bond dissociation enthalpies in kJ/mol, ±1.8 kJ/mol)

CC(=O)C1C=N1 + O → O=C(O)C1C=N1 + C: ΔH -41 kJ/mol
  broken: C-C in CC(=O)C1C=N1 360, O-H in O 496
  formed: C-O in O=C(O)C1C=N1 459, C-H in C 438

CC(=O)OC1C=N1 + [H][H] → CC(=O)O + C1=NC1: ΔH -61 kJ/mol
  broken: O-C in CC(=O)OC1C=N1 393, H-H in [H][H] 435
  formed: O-H in CC(=O)O 457, C-H in C1=NC1 432

CC(C)C1C=N1 + Cl → ClC1C=N1 + CCC: ΔH 36 kJ/mol
  broken: C-C in CC(C)C1C=N1 387, Cl-H in Cl 431
  formed: C-Cl in ClC1C=N1 370, C-H in CCC 412

COC(=O)C1C=N1 + Cl → CCl + O=C(O)C1C=N1: ΔH -10 kJ/mol
  broken: C-O in COC(=O)C1C=N1 371, Cl-H in Cl 431
  formed: C-Cl in CCl 350, O-H in O=C(O)C1C=N1 462